Conformers of O/N=C\[C@]1(Cl)CCc2c[nH]nc2NC1, computed (isolated molecules, atoms numbered as in the SMILES, hydrogens last, ±0.004 eV)

conformer: shape | ΔE (eV)
1: H15-O1-N2-C3 -178°; N2-C3-C4-Cl5 69° | 0.000
2: H15-O1-N2-C3 179°; N2-C3-C4-Cl5 -70° | 0.057
3: H15-O1-N2-C3 -180°; N2-C3-C4-Cl5 180° | 0.059
4: H15-O1-N2-C3 -178°; N2-C3-C4-Cl5 64° | 0.061
5: H15-O1-N2-C3 178°; N2-C3-C4-Cl5 -62° | 0.064